Proton affinities of CC(=O)CN1CC1 (computed, isolated molecules, 298.15 K, machine-learned potential, ±1.8 kJ/mol)

ion formed,atom,proton affinity (kJ/mol)
CC(=O)C[NH+]1CC1,N,941.6